Vibrations (computed, isolated molecules, harmonic)

C#C[C@H]1C[C@H]1/C=C\[C@@H]1CO1, C9H10O:

Vibrational wavenumbers, cm⁻¹: 28, 55, 101, 145, 186, 221, 302, 335, 356, 496, 519, 599, 614, 639, 662, 771, 782, 812, 842, 850, 885, 948, 960, 994, 998, 1067, 1078, 1101, 1123, 1138, 1158, 1169, 1206, 1224, 1283, 1289, 1343, 1387, 1391, 1482, 1496, 1529, 1717, 2176, 3107, 3151, 3155, 3162, 3178, 3179, 3196, 3203, 3248, 3465
Zero-point energy: 102.2 kcal/mol
Entropy at 298.15 K (vibrations below 60 cm^-1 counted as 60): 414.0 J/(mol K)
Rotational constants (GHz): 3.285, 0.582, 0.535

C#C[C@H]1C[C@@H]1/C=C/CC(C)=O, C10H12O:

Vibrational wavenumbers, cm⁻¹: 27, 37, 66, 90, 110, 144, 181, 227, 264, 333, 356, 396, 462, 505, 526, 574, 614, 631, 663, 781, 792, 845, 866, 901, 918, 931, 978, 999, 1045, 1066, 1084, 1085, 1104, 1122, 1154, 1171, 1230, 1262, 1290, 1327, 1335, 1351, 1394, 1433, 1471, 1480, 1486, 1499, 1713, 1776, 2175, 3041, 3054, 3112, 3116, 3133, 3156, 3164, 3164, 3165, 3174, 3251, 3465
Zero-point energy: 119.0 kcal/mol
Entropy at 298.15 K (vibrations below 60 cm^-1 counted as 60): 459.1 J/(mol K)
Rotational constants (GHz): 2.622, 0.420, 0.404